Relaxed molecules, calculated positions (Å). Atoms in no particular order

26
C11H8F6O
C 0.525 -0.154 0.204
H -1.250 1.036 0.432
C 0.615 0.992 -1.975
H 1.129 1.862 -0.079
F -0.597 4.297 -2.679
F -0.798 3.358 -0.751
O 2.598 0.558 -0.722
H 0.660 0.071 -2.544
H -2.466 -0.688 1.716
H -0.349 2.032 -3.535
C 1.228 0.911 -0.604
F -1.551 -2.811 3.771
H 2.140 -1.554 0.143
C -0.046 3.398 -1.862
C 1.133 -1.371 0.483
C -1.461 -0.876 1.371
H 0.920 -3.290 1.426
C -0.844 -2.094 1.647
F -1.061 -4.337 2.336
F -2.871 -3.188 2.117
C 0.448 -2.343 1.208
F 1.151 3.881 -1.492
C -0.775 0.089 0.650
C -1.580 -3.113 2.465
C 0.061 2.065 -2.537
H 3.043 1.270 -1.186

SMILES: O[C@@H](/C=C\C(F)(F)F)c1ccc(C(F)(F)F)cc1

---

28
C7H15O5P
C 0.213 1.415 -0.514
H -0.217 3.441 -1.073
H -1.290 2.783 0.173
C 2.123 -0.032 -1.283
H 0.469 -1.054 -2.132
C 0.791 -2.337 1.615
H -3.581 -1.171 0.783
O -1.192 -1.254 -0.446
H 1.665 -1.760 1.317
C -3.306 -0.670 1.708
H 1.762 1.999 -1.860
C 1.664 1.378 -0.968
H -4.088 0.019 2.008
C 1.465 -0.729 -2.444
H 2.052 -1.597 -2.724
O -0.294 -1.453 1.950
H -3.137 -1.403 2.494
O -2.122 0.116 1.514
H -0.429 0.960 -1.269
H 1.005 -2.906 2.511
H 1.352 -0.056 -3.293
H 0.490 -3.000 0.806
O 0.136 0.614 0.688
H 2.300 1.779 -0.179
H 0.365 3.249 0.590
C -0.263 2.811 -0.185
O 2.960 -0.580 -0.597
P -0.895 -0.563 0.807

SMILES: COP(=O)(OC)O[C@@H](C)CC(C)=O

---

16
C7H7NO
H 3.947 -0.233 -0.456
C -1.378 0.043 -0.607
O -0.778 -0.541 -1.658
C 0.868 0.244 0.376
C -3.382 0.638 0.571
C 1.976 -0.229 0.292
H -0.935 0.713 1.372
H 3.788 -0.726 1.231
H -0.474 1.831 0.107
C 3.325 -0.783 0.247
H 0.176 -0.551 -1.493
H -3.305 -0.513 -1.253
H 3.300 -1.827 -0.057
C -0.495 0.773 0.379
N -3.915 1.163 1.457
C -2.717 -0.002 -0.507

SMILES: CC#CC/C(O)=C\C#N

---

14
C4H9N
H -0.958 -1.412 -0.951
H -0.778 1.182 -1.167
H 1.971 -1.145 0.035
H 1.342 -0.306 -1.381
C 0.115 -0.090 0.392
C -0.566 1.151 -0.092
H -0.276 -2.215 0.461
H -1.725 -1.220 0.629
H 2.117 0.612 -0.087
C 1.469 -0.237 -0.300
H 0.260 0.024 1.466
H -1.329 2.855 0.178
N -0.876 2.103 0.694
C -0.767 -1.305 0.119

SMILES: CC(C)C=N

---

16
C7H8O
C -0.109 -0.791 -0.121
H 1.907 -0.426 -4.227
H -1.943 -1.130 0.845
C -0.291 1.349 2.488
H 0.305 0.230 -3.567
H 2.387 -1.471 -2.092
H 0.492 0.746 2.932
O -1.625 0.934 2.810
C 1.210 -0.336 -3.407
C -0.967 -0.688 1.056
C 1.471 -0.910 -2.227
C 0.602 -0.831 -1.098
C -1.154 0.747 1.478
H -0.535 -1.242 1.890
H -0.134 2.419 2.495
H -1.617 1.397 0.744

SMILES: C=CC#CC[C@@H]1CO1

---

27
C9H16O2
H -1.560 -1.009 -0.966
O 0.953 -1.610 4.446
H -0.027 -3.157 2.710
H -0.203 -0.148 -3.540
C 1.186 1.019 -1.472
C -1.116 1.677 -0.745
H 1.660 0.249 2.081
C -0.769 0.590 -2.969
H 1.346 1.988 -1.944
C 0.134 -2.155 2.339
O -0.072 -0.737 0.440
H -0.792 1.736 0.292
H 1.543 1.074 -0.445
H 1.387 0.740 3.777
C 0.704 -1.216 3.320
H -0.633 1.560 -3.446
H 0.078 -1.475 -1.482
H -1.827 0.332 -3.028
H -0.620 -2.720 0.456
H 0.048 0.690 2.595
H 1.789 0.280 -2.004
C -0.502 -0.734 -0.924
C -0.205 -1.921 1.062
C -0.295 0.649 -1.518
H -1.001 2.664 -1.196
H -2.176 1.420 -0.761
C 0.971 0.213 2.924

SMILES: CC(=O)/C=C\OCC(C)(C)C

---

32
C14H15NO2
C 1.719 0.613 -0.674
H -0.249 -0.093 -1.128
C -0.900 -1.577 1.156
C -2.180 -1.206 0.462
H -1.844 -2.422 -1.286
C 0.613 -0.395 -0.530
H 0.395 2.302 -0.661
N -4.524 -0.426 -0.876
O -1.155 -1.695 2.540
C -2.493 -1.709 -0.796
C 0.184 -0.526 0.928
H -3.924 -1.670 -2.398
H 2.204 3.974 -0.787
O 1.268 -0.951 1.746
H -4.930 0.734 0.771
C -3.663 -1.290 -1.419
H 1.987 -0.320 1.644
H -0.532 -2.529 0.752
H -2.889 0.083 2.029
H -0.198 0.437 1.287
H 5.107 0.827 -0.838
H -0.293 -1.697 2.969
C 4.078 1.155 -0.796
C -3.074 -0.312 1.041
C 3.775 2.511 -0.816
H 0.946 -1.374 -0.882
H 4.568 3.243 -0.873
C 3.055 0.213 -0.723
C 2.447 2.921 -0.767
C -4.219 0.042 0.337
C 1.428 1.979 -0.695
H 3.292 -0.843 -0.714

SMILES: O[C@@H](Cc1ccccc1)[C@@H](O)c1ccncc1

---

19
C4H11NOS2
N -0.669 -1.786 0.380
H -1.219 -1.470 1.170
H -1.019 -2.696 0.114
S 1.248 0.433 0.674
C 2.262 -0.562 -0.422
H 1.843 -1.564 -0.475
C -0.820 -0.848 -0.731
H 2.309 -0.082 -1.397
O 1.805 1.813 0.642
H -0.679 2.472 0.373
C -0.220 0.521 -0.410
H -1.862 -0.695 -1.040
S -1.996 1.007 1.750
H 3.251 -0.588 0.027
H -0.295 -1.268 -1.587
H 0.168 0.983 -1.324
H -2.008 1.698 -0.488
C -1.187 1.525 0.208
H -0.916 1.106 2.534

SMILES: C[S@@](=O)[C@@H](CN)CS